Bond lengths and angles (calculated, gas phase, atoms numbered as in the SMILES, hydrogens last)

**CS(=O)(=O)c1cc(C2CC2)cc([N+](=O)[O-])c1**

bond	length (Å)
C1-S2	1.766
S2=O3	1.431
S2=O4	1.433
S2-C5	1.771
C5:C6	1.388
C6:C7	1.398
C7-C8	1.480
C8-C9	1.510
C9-C10	1.494
C7:C11	1.394
C11:C12	1.387
C12-N13	1.472
N13=O14	1.222
N13-O15	1.221
C12:C16	1.383
C16:C5	1.390
C10-C8	1.510

angle	value (degrees)
C1-S2-O3	107.9
C1-S2-O4	107.8
C1-S2-C5	103.2
O3-S2-O4	121.1
O3-S2-C5	107.9
O4-S2-C5	107.6
S2-C5-C6	119.0
S2-C5-C16	119.0
C6-C5-C16	122.1
C5-C6-C7	120.3
C6-C7-C8	122.0
C6-C7-C11	118.3
C8-C7-C11	119.8
C7-C8-C9	120.3

**CC[C@]1(C(F)F)N[C@H]2[C@H](B(O)OC=O)O[C@@]2(NN)N1**

bond	length (Å)
C1-C2	1.519
C2-C3	1.529
C3-C4	1.533
C4-F5	1.364
C4-F6	1.359
C3-N7	1.458
N7-C8	1.444
C8-C9	1.550
C9-B10	1.580
B10-O11	1.331
B10-O12	1.406
O12-C13	1.336
C13=O14	1.202
C9-O15	1.468
O15-C16	1.453
C16-N17	1.434
N17-N18	1.423
C16-N19	1.427
N19-C3	1.461
C16-C8	1.536

angle	value (degrees)
C1-C2-C3	113.1
C2-C3-C4	109.7
C2-C3-N7	111.5
C2-C3-N19	111.8
C4-C3-N7	111.8
C4-C3-N19	109.3
N7-C3-N19	102.6
C3-C4-F5	109.9
C3-C4-F6	110.2
F5-C4-F6	107.1
C3-N7-C8	109.7
N7-C8-C9	119.6
N7-C8-C16	104.4
C9-C8-C16	85.8